# Computed molecules in contact (isolated molecules, best geometry found, against the relaxed molecules far apart, machine-learned potential, ±0.4 kJ/mol)

pair: binding energy (kJ/mol), closest contact
C[C@@H](F)C=O with C1CO1: 22, O···H 2.50 Å
CC#CCO with c1ccncc1: 36, H···N 1.89 Å

17
C[C@@H](F)C=O and C1CO1, binding energy 22 kJ/mol
C 2.227 1.423 0.026
C 1.392 0.358 0.687
F 1.928 0.034 1.929
C -0.040 0.786 0.920
O -0.664 1.459 0.137
H 1.759 1.712 -0.913
H 3.228 1.047 -0.170
H 2.292 2.300 0.665
H 1.365 -0.562 0.100
H -0.472 0.441 1.873
C -2.366 -1.329 -0.226
C -1.436 -1.215 -1.343
O -0.976 -1.620 -0.048
H -2.702 -0.424 0.262
H -3.017 -2.190 -0.158
H -1.405 -1.994 -2.093
H -1.111 -0.228 -1.647

22
CC#CCO and c1ccncc1, binding energy 36 kJ/mol
C 1.655 -3.180 0.998
C 0.674 -2.255 1.561
C -0.145 -1.505 2.034
C -1.145 -0.583 2.594
O -2.175 -0.259 1.690
H 2.262 -2.692 0.235
H 2.324 -3.547 1.773
H 1.161 -4.036 0.543
H -1.617 -1.052 3.456
H -0.631 0.315 2.951
H -1.761 0.199 0.936
C 0.518 2.159 -2.639
C -0.510 2.855 -2.016
C -1.148 2.266 -0.933
N -0.822 1.062 -0.456
C 0.169 0.400 -1.060
C 0.864 0.906 -2.152
H 1.035 2.583 -3.488
H -0.815 3.832 -2.359
H -1.956 2.775 -0.424
H 0.407 -0.569 -0.642
H 1.655 0.327 -2.605